Calculated tautomeric equilibria (gas phase, 298.15 K, from a machine-learned potential, ±2 kJ/mol)

tautomer A: tautomer B | ΔH (A to B) (kJ/mol) | ΔG (A to B) (kJ/mol) | B at equilibrium (%)
C=CCCC(CC(=O)O)=C(O)O: C=CCCC(CC(=O)O)C(=O)O | -90.3 | -91.4 | >99
C=CCCC(C=C(O)O)=C(O)O: C=CCCC(CC(=O)O)C(=O)O | -185.4 | -183.7 | >99
C=CCCC(C=C(O)O)C(=O)O: C=CCCC(CC(=O)O)C(=O)O | -93.2 | -94.1 | >99
[O-][N+](O)=C1CCCC1=C(O)O: O=C(O)C1CCCC1[N+](=O)[O-] | -82.9 | -84.9 | >99
O=[N+]([O-])C1CCCC1=C(O)O: O=C(O)C1CCCC1[N+](=O)[O-] | -72.3 | -75.6 | >99
O=C(O)C1CCCC1=[N+]([O-])O: O=C(O)C1CCCC1[N+](=O)[O-] | -29.6 | -33.4 | >99